Electron affinities of radicals, computed (gas phase, 298.15 K, machine-learned potential, ±2 kJ/mol):

{"radical": "[O]c1csc(F)n1", "anion": "[O-]c1csc(F)n1", "electron_affinity_kj_per_mol": 232.8}
{"radical": "CC(=O)C([N]Cc1ccon1)=NO", "anion": "CC(=O)C(=NO)[N-]Cc1ccon1", "electron_affinity_kj_per_mol": 239.3}
{"radical": "[CH2]C(=O)C(=NO)NCc1ccon1", "anion": "[CH2-]C(=O)C(=NO)NCc1ccon1", "electron_affinity_kj_per_mol": 242.1}
{"radical": "CC(=O)C(=N[O])NCc1ccon1", "anion": "CC(=O)C(=N[O-])NCc1ccon1", "electron_affinity_kj_per_mol": 246.7}
{"radical": "NCNS(=O)(=O)[CH]C(F)(F)F", "anion": "NCNS(=O)(=O)[CH-]C(F)(F)F", "electron_affinity_kj_per_mol": 303.3}
{"radical": "NC[N]S(=O)(=O)CC(F)(F)F", "anion": "NC[N-]S(=O)(=O)CC(F)(F)F", "electron_affinity_kj_per_mol": 340.2}